Calculated isomers (gas phase, 298.15 K):

C6H9N5O3S (±0.03 eV):

isomer: enthalpy above the lowest of these (eV)
NC(=O)[C@@H](N)c1ccnnc1S(N)(=O)=O: 1.159
O=S(=O)(NC1CC1)c1nncnc1NO: 4.431
CCOC(=O)Nc1cn(/C(S)=N/O)nn1: 2.563
CC(=O)Nc1cnc(S(N)(=O)=O)nc1N: 0.000

C9H16O3 (±0.01 eV):

CC[C@@H]1CCC[C@@H](OC(C)=O)O1: 0.000
CC[C@@H]1CCC[C@H](OC(C)=O)O1: 0.013

C14H22O (±0.011 eV):

C=C[C@@H](CC(C)=O)C[C@@H](C=C)C1CCC1: 0.000
C=C[C@@H](CC(C)=O)C[C@H](C=C)C1CCC1: 0.037